**Interaction energies (computed, gas phase, molecules kept rigid in the shapes that they have in contact, zero with the same shapes far apart, ±0.1 kcal/mol)**

O/C=C/C1CC1 and pyridine (c1ccncc1), H···N

| distance (Å) | interaction energy (kcal/mol) |
| --- | --- |
| 1.44 | -3.6 |
| 1.64 | -9.0 |
| 1.84 | -10.2 |
| 2.04 | -9.6 |
| 2.24 | -8.3 |
| 2.54 | -6.3 |
| 2.84 | -4.7 |
| 3.34 | -2.9 |
| 3.84 | -1.8 |
| 4.84 | -0.9 |
| 5.84 | -0.4 |
| 7.84 | -0.2 |

CC/C=C/C#N and acetylene (C#C), N···C

| distance (Å) | interaction energy (kcal/mol) |
| --- | --- |
| 3.02 | -1.9 |
| 3.22 | -3.1 |
| 3.42 | -3.4 |
| 3.62 | -3.2 |
| 3.82 | -2.9 |
| 4.12 | -2.3 |
| 4.42 | -1.8 |
| 4.92 | -1.2 |
| 5.42 | -0.8 |
| 6.42 | -0.4 |
| 7.42 | -0.2 |
| 9.42 | -0.1 |

methanol (CO) and butane (CCCC), O···C

| distance (Å) | interaction energy (kcal/mol) |
| --- | --- |
| 3.14 | -0.6 |
| 3.34 | -1.5 |
| 3.54 | -1.6 |
| 3.74 | -1.5 |
| 3.94 | -1.3 |
| 4.24 | -1.0 |
| 4.54 | -0.7 |
| 5.04 | -0.4 |
| 5.54 | -0.2 |
| 6.54 | -0.1 |
| 7.54 | 0.0 |
| 9.54 | 0.0 |

C1=CCC1 and pyrrole (c1cc[nH]c1), C···N

| distance (Å) | interaction energy (kcal/mol) |
| --- | --- |
| 2.97 | -1.7 |
| 3.17 | -3.7 |
| 3.37 | -4.1 |
| 3.57 | -3.9 |
| 3.77 | -3.4 |
| 4.07 | -2.5 |
| 4.37 | -1.9 |
| 4.87 | -1.1 |
| 5.37 | -0.6 |
| 6.37 | -0.2 |
| 7.37 | -0.1 |
| 9.37 | 0.0 |

OC=O and isobutane (CC(C)C), H···C

| distance (Å) | interaction energy (kcal/mol) |
| --- | --- |
| 2.11 | -1.1 |
| 2.31 | -2.4 |
| 2.51 | -2.7 |
| 2.71 | -2.5 |
| 2.91 | -2.2 |
| 3.21 | -1.7 |
| 3.51 | -1.2 |
| 4.01 | -0.7 |
| 4.51 | -0.4 |
| 5.51 | -0.2 |
| 6.51 | -0.1 |
| 8.51 | 0.0 |

O=C(Br)CCO and thiophene (c1ccsc1), Br···C

| distance (Å) | interaction energy (kcal/mol) |
| --- | --- |
| 3.61 | -3.5 |
| 3.81 | -4.8 |
| 4.01 | -5.2 |
| 4.21 | -5.0 |
| 4.41 | -4.5 |
| 4.71 | -3.7 |
| 5.01 | -2.9 |
| 5.51 | -1.9 |
| 6.01 | -1.3 |
| 7.01 | -0.6 |
| 8.01 | -0.3 |
| 10.01 | -0.1 |